Calculated bond lengths and angles (isolated molecules, atoms numbered as in the SMILES, hydrogens last)

**CS/C(=N\O)n1cc(Br)nc1/C=C\NNCN**

bond: length (Å)
- C1-S2: 1.807
- S2-C3: 1.753
- C3=N4: 1.281
- N4-O5: 1.395
- C3-N6: 1.406
- N6:C7: 1.390
- C7:C8: 1.356
- C8-Br9: 1.864
- C8:N10: 1.366
- N10:C11: 1.328
- C11-C12: 1.435
- C12=C13: 1.358
- C13-N14: 1.355
- N14-N15: 1.403
- N15-C16: 1.470
- C16-N17: 1.437
- C11:N6: 1.384

angle: value (degrees)
- C1-S2-C3: 103.2
- S2-C3-N4: 129.8
- S2-C3-N6: 114.2
- N4-C3-N6: 115.9
- C3-N4-O5: 112.2
- C3-N6-C7: 124.7
- C3-N6-C11: 127.8
- C7-N6-C11: 107.4
- N6-C7-C8: 104.7
- C7-C8-Br9: 126.7
- C7-C8-N10: 112.0
- Br9-C8-N10: 121.3
- C8-N10-C11: 105.8
- N10-C11-C12: 125.1

**CS/C(=N/c1ccc(SC)cn1)[C@]1(S)CO[C@@H]2CC[C@@H](O)NC[C@@H]21**

bond: length (Å)
- C1-S2: 1.794
- S2-C3: 1.757
- C3=N4: 1.274
- N4-C5: 1.399
- C5:C6: 1.402
- C6:C7: 1.378
- C7:C8: 1.399
- C8-S9: 1.765
- S9-C10: 1.808
- C8:C11: 1.389
- C11:N12: 1.339
- C3-C13: 1.524
- C13-S14: 1.845
- C13-C15: 1.531
- C15-O16: 1.419
- O16-C17: 1.440
- C17-C18: 1.524
- C18-C19: 1.525
- C19-C20: 1.520
- C20-O21: 1.436
- C20-N22: 1.431
- N22-C23: 1.464
- C23-C24: 1.525
- N12:C5: 1.331
- C24-C13: 1.552
- C24-C17: 1.543

angle: value (degrees)
- C1-S2-C3: 100.1
- S2-C3-N4: 117.7
- S2-C3-C13: 114.7
- N4-C3-C13: 127.6
- C3-N4-C5: 124.9
- N4-C5-C6: 118.3
- N4-C5-N12: 118.4
- C6-C5-N12: 123.1
- C5-C6-C7: 118.5
- C6-C7-C8: 119.2
- C7-C8-S9: 122.0
- C7-C8-C11: 117.6
- S9-C8-C11: 120.4
- C8-S9-C10: 99.8

**CS/C(=N/c1ccc2nccnc2n1)c1cnccn1**

bond: length (Å)
- C1-S2: 1.795
- S2-C3: 1.744
- C3=N4: 1.276
- N4-C5: 1.400
- C5:C6: 1.425
- C6:C7: 1.361
- C7:C8: 1.417
- C8:N9: 1.356
- N9:C10: 1.313
- C10:C11: 1.414
- C11:N12: 1.313
- N12:C13: 1.357
- C13:N14: 1.357
- C3-C15: 1.492
- C15:C16: 1.393
- C16:N17: 1.333
- N17:C18: 1.331
- C18:C19: 1.392
- C19:N20: 1.330
- N14:C5: 1.312
- N20:C15: 1.335
- C13:C8: 1.415

angle: value (degrees)
- C1-S2-C3: 100.2
- S2-C3-N4: 121.0
- S2-C3-C15: 113.4
- N4-C3-C15: 125.6
- C3-N4-C5: 119.9
- N4-C5-C6: 116.8
- N4-C5-N14: 118.7
- C6-C5-N14: 124.3
- C5-C6-C7: 118.7
- C6-C7-C8: 118.7
- C7-C8-N9: 119.6
- C7-C8-C13: 118.2
- N9-C8-C13: 122.1
- C8-N9-C10: 115.7

**CS/C(=N\c1ccc2nccnc2n1)c1cnccn1**

bond: length (Å)
- C1-S2: 1.812
- S2-C3: 1.752
- C3=N4: 1.288
- N4-C5: 1.391
- C5:C6: 1.426
- C6:C7: 1.361
- C7:C8: 1.417
- C8:N9: 1.357
- N9:C10: 1.313
- C10:C11: 1.415
- C11:N12: 1.312
- N12:C13: 1.357
- C13:N14: 1.356
- C3-C15: 1.490
- C15:C16: 1.398
- C16:N17: 1.330
- N17:C18: 1.335
- C18:C19: 1.389
- C19:N20: 1.333
- N14:C5: 1.313
- N20:C15: 1.333
- C13:C8: 1.415

angle: value (degrees)
- C1-S2-C3: 102.0
- S2-C3-N4: 125.9
- S2-C3-C15: 119.8
- N4-C3-C15: 114.3
- C3-N4-C5: 121.7
- N4-C5-C6: 116.1
- N4-C5-N14: 119.9
- C6-C5-N14: 123.9
- C5-C6-C7: 118.8
- C6-C7-C8: 118.6
- C7-C8-N9: 119.6
- C7-C8-C13: 118.4
- N9-C8-C13: 122.0
- C8-N9-C10: 115.7

**CS/C(=N\c1cnc(P(C)C)cn1)[C@H](Cl)c1ncsn1**

bond: length (Å)
- C1-S2: 1.802
- S2-C3: 1.754
- C3=N4: 1.276
- N4-C5: 1.392
- C5:C6: 1.406
- C6:N7: 1.321
- N7:C8: 1.349
- C8-P9: 1.838
- P9-C10: 1.836
- P9-C11: 1.836
- C8:C12: 1.389
- C12:N13: 1.340
- C3-C14: 1.523
- C14-Cl15: 1.785
- C14-C16: 1.498
- C16:N17: 1.365
- N17:C18: 1.306
- C18:S19: 1.705
- S19:N20: 1.644
- N13:C5: 1.327
- N20:C16: 1.315

angle: value (degrees)
- C1-S2-C3: 103.8
- S2-C3-N4: 131.3
- S2-C3-C14: 114.7
- N4-C3-C14: 114.0
- C3-N4-C5: 125.2
- N4-C5-C6: 118.8
- N4-C5-N13: 119.3
- C6-C5-N13: 121.6
- C5-C6-N7: 121.9
- C6-N7-C8: 117.2
- N7-C8-P9: 119.6
- N7-C8-C12: 120.1
- P9-C8-C12: 120.3
- C8-P9-C10: 98.5